Calculated positions (bohr) and forces (hartree/bohr, ±0.00018), a distorted molecule. Atoms in the order of the SMILES, hydrogens last

C=C[C@H]1C[C@H]1/C=C\[C@@H]1CO1:

Energy above the relaxed shape: 0.0496 hartree

atom x y z Fx Fy Fz
C1 -2.301 1.186 6.001 -0.0954 0.0116 0.0602
C2 -0.307 1.781 4.774 0.0017 0.0821 -0.0211
C3 1.352 0.143 3.637 0.0975 -0.0338 -0.0405
C4 0.896 -2.498 3.121 0.0018 -0.0593 0.0277
C5 1.170 -0.962 0.856 -0.0596 0.0305 0.0174
C6 -1.178 -0.260 -0.553 0.0876 -0.0271 0.0198
C7 -1.283 -0.030 -2.959 -0.0066 0.0252 -0.1058
C8 0.756 -0.239 -4.952 0.0169 -0.0249 0.0631
C9 0.790 0.967 -7.363 -0.0413 0.0241 -0.0030
O10 0.240 -1.639 -7.158 -0.0087 -0.0097 -0.0135
H11 -3.706 2.803 6.734 0.0344 -0.0436 -0.0161
H12 -2.772 -0.793 6.450 -0.0005 0.0134 -0.0015
H13 -0.024 3.815 4.355 0.0017 -0.0123 0.0054
H14 3.380 0.503 3.916 -0.0100 0.0054 0.0041
H15 -0.993 -3.040 3.663 -0.0026 -0.0087 -0.0067
H16 2.339 -3.996 3.538 -0.0157 0.0194 -0.0026
H17 2.880 -1.039 -0.070 0.0308 0.0001 -0.0204
H18 -2.774 -0.009 0.410 -0.0608 0.0099 0.0451
H19 -3.008 0.606 -3.876 -0.0064 -0.0041 0.0059
H20 2.537 -0.841 -4.115 0.0032 0.0058 -0.0044
H21 -0.879 2.156 -7.753 0.0098 -0.0064 -0.0032
H22 2.462 1.525 -8.272 0.0220 0.0023 -0.0099